Conformers of Cc1ccc(C[C@@](N)(C#N)N(C)C)cc1, computed (gas phase, atoms numbered as in the SMILES, hydrogens last, machine-learned potential, ±0.4 kJ/mol)

conformer	shape	ΔE (kJ/mol)
1	C4-C5-C6-C7 93°; C5-C6-C7-N8 -58°; C6-C7-N8-H23 176°; C6-C7-N11-C12 -68°	0.0
2	C4-C5-C6-C7 98°; C5-C6-C7-N8 -52°; C6-C7-N8-H23 47°; C6-C7-N11-C12 173°	2.0
3	C4-C5-C6-C7 -98°; C5-C6-C7-N8 57°; C6-C7-N8-H23 171°; C6-C7-N11-C12 172°	3.3
4	C4-C5-C6-C7 73°; C5-C6-C7-N8 177°; C6-C7-N8-H23 57°; C6-C7-N11-C12 -78°	7.8
5	C4-C5-C6-C7 93°; C5-C6-C7-N8 -55°; C6-C7-N8-H23 -76°; C6-C7-N11-C12 -179°	8.9